**Electron affinities of radicals, calculated (gas phase, 298.15 K, machine-learned potential, ±2 kJ/mol)**

radical: anion | electron affinity (kJ/mol)
N#CCNC(=O)[C](N)F: N#CCNC(=O)[C-](N)F | 143.6
N#C[CH]NC(=O)C(N)F: N#C[CH-]NC(=O)C(N)F | 162.7
N#CC[N]C(=O)C(N)F: N#CC[N-]C(=O)C(N)F | 364.3